Isomers (computed, isolated molecules, 298.15 K)

C7H14N2O (±0.009 eV):

{"isomer": "NN[C@H]1CC[C@@H]2OCC[C@H]12", "relative_enthalpy_ev": 0.000}
{"isomer": "NN[C@H]1CC[C@H]2OCC[C@H]21", "relative_enthalpy_ev": 0.044}
{"isomer": "NN[C@H]1CC[C@H]2OCC[C@@H]21", "relative_enthalpy_ev": 0.560}
{"isomer": "NN[C@H]1CC[C@@H]2OCC[C@@H]12", "relative_enthalpy_ev": 0.580}

C7H15NO (±0.018 eV):

{"isomer": "C=C(C)C[C@H](CN)CO", "relative_enthalpy_ev": 0.000}
{"isomer": "C=CCC[C@H](CN)CO", "relative_enthalpy_ev": 0.190}
{"isomer": "N[C@H](CO)CC1CCC1", "relative_enthalpy_ev": 0.280}
{"isomer": "C=CC[C@H](CO)CCN", "relative_enthalpy_ev": 0.306}
{"isomer": "NC[C@H](CO)C1CCC1", "relative_enthalpy_ev": 0.404}
{"isomer": "CC[C@H](CN)C[C@H]1CO1", "relative_enthalpy_ev": 0.632}

C12H19BN2O4 (±0.013 eV):

{"isomer": "C#CCN[C@H]1C[C@H]2CC[C@H](B(O)O)[C@H]2N[C@@H]1C(=O)O", "relative_enthalpy_ev": 0.000}
{"isomer": "C#CCN[C@H]1C[C@@H]2CC[C@H](B(O)O)[C@H]2N[C@@H]1C(=O)O", "relative_enthalpy_ev": 0.108}
{"isomer": "C#CCN[C@H]1C[C@@H]2CC[C@H](B(O)O)[C@@H]2N[C@H]1C(=O)O", "relative_enthalpy_ev": 0.139}
{"isomer": "C#CCN[C@H]1C[C@H]2CC[C@H](B(O)O)[C@@H]2N[C@@H]1C(=O)O", "relative_enthalpy_ev": 0.306}

C9H11NOS (±0.01 eV):

{"isomer": "C[S@](=O)/C=C/C=C\\C=C\\CC#N", "relative_enthalpy_ev": 0.000}
{"isomer": "C[S@](=O)/C=C/C=C\\C=C/CC#N", "relative_enthalpy_ev": 0.074}
{"isomer": "C[S@](=O)\\C=C/C=C/C=C\\CC#N", "relative_enthalpy_ev": 0.111}
{"isomer": "C[S@](=O)\\C=C/C=C\\C=C/CC#N", "relative_enthalpy_ev": 0.212}